## Computed reaction enthalpies from bond strengths (isolated molecules, 298.15 K, bond dissociation enthalpies in kJ/mol, from a machine-learned potential, ±2 kJ/mol)

CCc1ncc(-c2ccccc2)cn1 + Br (hydrogen bromide) -> CBr (bromomethane) + Cc1ncc(-c2ccccc2)cn1
Broken: C-C in CCc1ncc(-c2ccccc2)cn1 333.2, Br-H in Br (hydrogen bromide) 364.7
Formed: C-Br in CBr (bromomethane) 293.5, C-H in Cc1ncc(-c2ccccc2)cn1 383.9
ΔH = 697.9 - 677.4 = 20.5 kJ/mol

CCc1ncc(C#N)cn1 + O (water) -> N#Cc1cnc(CCO)nc1 + [H][H] (hydrogen)
Broken: C-H in CCc1ncc(C#N)cn1 428.1, O-H in O (water) 496.4
Formed: C-O in N#Cc1cnc(CCO)nc1 404.0, H-H in [H][H] (hydrogen) 435.4
ΔH = 924.5 - 839.4 = 85.1 kJ/mol

CCc1ncc(C(C)(C)C)cn1 + CCl (chloromethane) -> C (methane) + CC(Cl)c1ncc(C(C)(C)C)cn1
Broken: H-C in CCc1ncc(C(C)(C)C)cn1 369.6, C-Cl in CCl (chloromethane) 349.7
Formed: H-C in C (methane) 438.0, C-Cl in CC(Cl)c1ncc(C(C)(C)C)cn1 302.0
ΔH = 719.3 - 740.0 = -20.7 kJ/mol

CCc1ncc(C(C)C)cn1 + O (water) -> CCc1ncc(C(C)O)cn1 + C (methane)
Broken: C-C in CCc1ncc(C(C)C)cn1 322.5, O-H in O (water) 496.4
Formed: C-O in CCc1ncc(C(C)O)cn1 349.0, C-H in C (methane) 438.0
ΔH = 818.9 - 787.0 = 31.9 kJ/mol